## Computed reaction enthalpies from bond strengths (isolated molecules, 298.15 K, bond dissociation enthalpies in kJ/mol, ±2 kJ/mol)

CC(C)CN=CCC#N + ClCl (chlorine) -> CC(Cl)CN=CCC#N + CCl (chloromethane): ΔH -94 kJ/mol
  broken: C-C in CC(C)CN=CCC#N 375, Cl-Cl in ClCl (chlorine) 242
  formed: C-Cl in CC(Cl)CN=CCC#N 361, C-Cl in CCl (chloromethane) 350